**Computed geometry (gas phase, Å, at the energy minimum)**

34
C8H20N6
H -2.150 1.791 2.207
H 3.280 0.815 -1.287
C 2.037 -0.991 -0.269
N 3.832 0.622 -0.454
H -1.248 2.672 -0.144
H 1.065 -1.039 1.645
H -3.488 0.132 1.118
H 2.587 0.414 1.061
H -0.332 -3.129 1.090
N 3.057 -0.204 0.413
C -1.186 -0.468 -0.753
N -1.193 -1.406 0.351
H -3.294 -0.353 -1.135
H -1.156 -1.065 -1.673
C -0.815 2.114 0.704
N -1.824 1.322 1.377
H -0.414 2.842 1.407
H 4.640 0.084 -0.737
H 2.570 -1.728 -0.876
H 0.016 -2.805 -0.595
H 1.141 -0.734 -2.100
C -2.504 0.312 -0.785
C -0.072 -2.335 0.389
H -3.660 1.711 0.353
H 1.917 -2.508 1.209
C -2.953 0.895 0.554
N 0.303 1.279 0.280
N 1.276 -0.208 -1.250
C 1.259 -1.728 0.820
H -0.203 1.107 -1.768
H -1.208 -0.866 1.211
H -2.414 1.108 -1.527
C 0.039 0.471 -0.898
H 1.094 1.876 0.062
SMILES: NN[C@H]1CCN[C@H]2CCNCN[C@H]2N1